**Bond dissociation enthalpy by substituent (calculated, isolated molecules, 298.15 K, ±2 kJ/mol)**

substituent	molecule	product	bond dissociation enthalpy (kJ/mol)
formyl	CC(=O)OC(C=O)CP(C)C	CC(=O)O[C](C=O)CP(C)C + [H]	358
nitro	CC(=O)OC(CP(C)C)[N+](=O)[O-]	CC(=O)O[C](CP(C)C)[N+](=O)[O-] + [H]	396
H	CC(=O)OCCP(C)C	CC(=O)O[CH]CP(C)C + [H]	405
carboxymethyl	CC(=O)OC(CC(=O)O)CP(C)C	CC(=O)O[C](CC(=O)O)CP(C)C + [H]	408
2-hydroxyethyl	CC(=O)OC(CCO)CP(C)C	CC(=O)O[C](CCO)CP(C)C + [H]	409
fluoro	CC(=O)OC(F)CP(C)C	CC(=O)O[C](F)CP(C)C + [H]	421